Relaxed molecules: computed positions (Å); atoms in the order of the SMILES, hydrogens last

# O=C[C@@H]1CC[C@H](c2ccc(C(F)(F)F)cc2)C1

C6 [C@H]: H24, C7, C17 anticlockwise seen from C5

atom,x (Å),y (Å),z (Å)
O1,-0.55,-3.29,-0.06
C2,-1.26,-3.21,-1.04
C3,-2.00,-1.97,-1.47
C4,-1.26,-1.41,-2.71
C5,-0.17,-0.55,-2.08
C6,-0.90,0.19,-0.95
C7,0.01,0.74,0.11
C8,0.15,2.11,0.30
C9,1.01,2.62,1.26
C10,1.75,1.75,2.05
C11,2.65,2.27,3.13
F12,2.95,3.56,2.96
F13,3.80,1.59,3.18
F14,2.09,2.16,4.34
C15,1.62,0.37,1.88
C16,0.76,-0.13,0.91
C17,-1.94,-0.84,-0.43
H18,-1.37,-4.07,-1.71
H19,-3.01,-2.27,-1.73
H20,-1.94,-0.79,-3.29
H21,-0.88,-2.19,-3.37
H22,0.30,0.13,-2.79
H23,0.61,-1.18,-1.66
H24,-1.44,1.03,-1.40
H25,-0.42,2.79,-0.32
H26,1.11,3.69,1.40
H27,2.20,-0.30,2.49
H28,0.67,-1.20,0.79
H29,-1.64,-1.24,0.53
H30,-2.92,-0.37,-0.31

# CC(=O)BCCl

atom,x (Å),y (Å),z (Å)
C1,1.00,-0.38,1.53
C2,0.81,0.46,0.31
O3,1.24,1.61,0.23
B4,0.09,0.06,-1.03
C5,-1.43,0.35,-1.20
Cl6,-1.78,-1.36,-0.68
H7,1.52,-1.30,1.26
H8,1.56,0.17,2.29
H9,0.03,-0.68,1.92
H10,0.72,-0.40,-1.93
H11,-1.84,0.46,-2.20
H12,-1.92,1.01,-0.49